Isomers of C11H11N7O3 (calculated, gas phase, 298.15 K, ±0.3 kcal/mol)

| isomer | enthalpy above the lowest of these (kcal/mol) |
| --- | --- |
| O=C(Nc1ncccn1)N(/C=N\OCO)c1cnccn1 | 0.0 |
| O=C(Nc1ncccn1)N(/C=N/OCO)c1cnccn1 | 0.3 |